Electron affinities of radicals, computed (gas phase, 298.15 K, machine-learned potential, ±0.5 kcal/mol)

radical,anion,electron affinity (kcal/mol)
CSCC#C[CH]C#N,CSCC#C[CH-]C#N,50.4
[CH2]C(=O)NCNC(=O)C[N+](=O)[O-],[CH2-]C(=O)NCNC(=O)C[N+](=O)[O-],51.7
CC(=O)[N]CNC(=O)C[N+](=O)[O-],CC(=O)[N-]CNC(=O)C[N+](=O)[O-],80.4
CC(=O)NC[N]C(=O)C[N+](=O)[O-],CC(=O)NC[N-]C(=O)C[N+](=O)[O-],87.5
[C]#CC(C)(C)CC(F)(F)F,[C-]#CC(C)(C)CC(F)(F)F,74.8
[CH2]C(=O)Nc1ccccc1S(N)(=O)=O,[CH2-]C(=O)Nc1ccccc1S(N)(=O)=O,54.8
CC(=O)[N]c1ccccc1S(N)(=O)=O,CC(=O)[N-]c1ccccc1S(N)(=O)=O,76.7
CC(=O)Nc1ccccc1S([NH])(=O)=O,CC(=O)Nc1ccccc1S([NH-])(=O)=O,90.6
CSc1cccc(C(=O)[CH]N(C)C)c1,CSc1cccc(C(=O)[CH-]N(C)C)c1,34.7
Cc1ccnc([O])c1,Cc1ccnc([O-])c1,61.6